# Tautomeric equilibria, calculated (isolated molecules, 298.15 K, ±0.4 to 0.9 kcal/mol)

tautomer A	tautomer B	ΔH (A to B) (kcal/mol)	ΔG (A to B) (kcal/mol)
O=CC(C(=O)O)C(=O)O	O=CC(C(=O)O)=C(O)O	-6.1	-5.1
O=CC(C(=O)O)C(=O)O	O=C(O)C(=CO)C(=O)O	-12.2	-11.4
COCOC(=O)C(N)C(=O)O	COCOC(O)C(=N)C(=O)O	19.3	19.4
COCOC(=O)C(N)C(=O)O	COCOC(O)=C(N)C(=O)O	9.1	9.6
COCOC(=O)C(N)C(=O)O	COCOC(=O)C(=N)C(O)O	21.8	21.2
COCOC(=O)C(N)C(=O)O	COCOC(=O)C(N)=C(O)O	5.7	6.5
CSC(B(O)OCOC=NO)c1nc(NC(C)=O)c(Cl)s1	CSC(B(O)OCOCN=O)c1nc(N=C(C)O)c(Cl)s1	27.6	28.3
CSC(B(O)OCOC=NO)c1nc(NC(C)=O)c(Cl)s1	CSC(B(O)OCOC=NO)c1nc(N=C(C)O)c(Cl)s1	8.0	8.6
CSC(B(O)OCOC=NO)c1nc(NC(C)=O)c(Cl)s1	C=C(O)Nc1nc(C(SC)B(O)OCOC=NO)sc1Cl	26.8	26.6
CSC(B(O)OCOC=NO)c1nc(NC(C)=O)c(Cl)s1	C=C(O)Nc1nc(C(SC)B(O)OCOCN=O)sc1Cl	44.4	44.7
CC(CF)OC(=O)CC(=O)O	CC(CF)OC(=O)C=C(O)O	7.2	8.0
CC(CF)OC(=O)CC(=O)O	CC(CF)OC(O)=CC(=O)O	8.4	9.3
NC(=O)C1CCCC(F)N1	N=C(O)C1CCCC(F)N1	15.6	15.6
NC(=O)C1CCCC(F)N1	NC(O)=C1CCCC(F)N1	24.0	23.7
COC(=O)c1cc(OC(C)=O)on1	C=C(O)Oc1cc(C(=O)OC)no1	25.9	26.2